**Bond dissociation enthalpy by substituent, calculated (isolated molecules, 298.15 K, ±0.6 kcal/mol)**

substituent: molecule; product; bond dissociation enthalpy (kcal/mol)
- H: CNC(=O)C(N)C(C)(C)C; C[N]C(=O)C(N)C(C)(C)C + [H]; 107.9
- tert-butyl: CC(C)(C)CNC(=O)C(N)C(C)(C)C; CC(C)(C)C[N]C(=O)C(N)C(C)(C)C + [H]; 108.3
- isopropyl: CC(C)CNC(=O)C(N)C(C)(C)C; CC(C)C[N]C(=O)C(N)C(C)(C)C + [H]; 108.7
- vinyl: C=CCNC(=O)C(N)C(C)(C)C; C=CC[N]C(=O)C(N)C(C)(C)C + [H]; 108.7
- cyclopropyl: CC(C)(C)C(N)C(=O)NCC1CC1; CC(C)(C)C(N)C(=O)[N]CC1CC1 + [H]; 108.7
- allyl: C=CCCNC(=O)C(N)C(C)(C)C; C=CCC[N]C(=O)C(N)C(C)(C)C + [H]; 108.8
- mercapto: CC(C)(C)C(N)C(=O)NCS; CC(C)(C)C(N)C(=O)[N]CS + [H]; 108.9
- aminomethyl: CC(C)(C)C(N)C(=O)NCCN; CC(C)(C)C(N)C(=O)[N]CCN + [H]; 108.9
- ethyl: CCCNC(=O)C(N)C(C)(C)C; CCC[N]C(=O)C(N)C(C)(C)C + [H]; 109.1
- methyl: CCNC(=O)C(N)C(C)(C)C; CC[N]C(=O)C(N)C(C)(C)C + [H]; 109.2
- phenyl: CC(C)(C)C(N)C(=O)NCc1ccccc1; CC(C)(C)C(N)C(=O)[N]Cc1ccccc1 + [H]; 109.2
- isopropenyl: C=C(C)CNC(=O)C(N)C(C)(C)C; C=C(C)C[N]C(=O)C(N)C(C)(C)C + [H]; 109.3
- 4-fluorophenyl: CC(C)(C)C(N)C(=O)NCc1ccc(F)cc1; CC(C)(C)C(N)C(=O)[N]Cc1ccc(F)cc1 + [H]; 109.5
- benzyl: CC(C)(C)C(N)C(=O)NCCc1ccccc1; CC(C)(C)C(N)C(=O)[N]CCc1ccccc1 + [H]; 109.7
- hydroxymethyl: CC(C)(C)C(N)C(=O)NCCO; CC(C)(C)C(N)C(=O)[N]CCO + [H]; 109.7
- acetyl: CC(=O)CNC(=O)C(N)C(C)(C)C; CC(=O)C[N]C(=O)C(N)C(C)(C)C + [H]; 109.7
- ethynyl: C#CCNC(=O)C(N)C(C)(C)C; C#CC[N]C(=O)C(N)C(C)(C)C + [H]; 109.7
- carbamoyl: CC(C)(C)C(N)C(=O)NCC(N)=O; CC(C)(C)C(N)C(=O)[N]CC(N)=O + [H]; 110.0
- dimethylamino: CN(C)CNC(=O)C(N)C(C)(C)C; CN(C)C[N]C(=O)C(N)C(C)(C)C + [H]; 110.3
- methoxycarbonyl: COC(=O)CNC(=O)C(N)C(C)(C)C; COC(=O)C[N]C(=O)C(N)C(C)(C)C + [H]; 110.4
- methoxy: COCNC(=O)C(N)C(C)(C)C; COC[N]C(=O)C(N)C(C)(C)C + [H]; 110.4
- bromo: CC(C)(C)C(N)C(=O)NCBr; CC(C)(C)C(N)C(=O)[N]CBr + [H]; 110.7
- acetoxy: CC(=O)OCNC(=O)C(N)C(C)(C)C; CC(=O)OC[N]C(=O)C(N)C(C)(C)C + [H]; 110.8
- methylthio: CSCNC(=O)C(N)C(C)(C)C; CSC[N]C(=O)C(N)C(C)(C)C + [H]; 110.9
- cyano: CC(C)(C)C(N)C(=O)NCC#N; CC(C)(C)C(N)C(=O)[N]CC#N + [H]; 111.0
- trifluoromethyl: CC(C)(C)C(N)C(=O)NCC(F)(F)F; CC(C)(C)C(N)C(=O)[N]CC(F)(F)F + [H]; 111.0
- fluoro: CC(C)(C)C(N)C(=O)NCF; CC(C)(C)C(N)C(=O)[N]CF + [H]; 111.2
- hydroxy: CC(C)(C)C(N)C(=O)NCO; CC(C)(C)C(N)C(=O)[N]CO + [H]; 111.2
- carboxy: CC(C)(C)C(N)C(=O)NCC(=O)O; CC(C)(C)C(N)C(=O)[N]CC(=O)O + [H]; 111.3
- formyl: CC(C)(C)C(N)C(=O)NCC=O; CC(C)(C)C(N)C(=O)[N]CC=O + [H]; 111.3
- amino: CC(C)(C)C(N)C(=O)NCN; CC(C)(C)C(N)C(=O)[N]CN + [H]; 111.5
- methylsulfonyl: CC(C)(C)C(N)C(=O)NCS(C)(=O)=O; CC(C)(C)C(N)C(=O)[N]CS(C)(=O)=O + [H]; 111.7
- chloro: CC(C)(C)C(N)C(=O)NCCl; CC(C)(C)C(N)C(=O)[N]CCl + [H]; 111.9
- acetamido: CC(=O)NCNC(=O)C(N)C(C)(C)C; CC(=O)NC[N]C(=O)C(N)C(C)(C)C + [H]; 112.2
- nitro: CC(C)(C)C(N)C(=O)NC[N+](=O)[O-]; CC(C)(C)C(N)C(=O)[N]C[N+](=O)[O-] + [H]; 113.2

- vinyl: C=CCNC(=O)c1cccc(C(F)(F)F)c1; [CH2]C=C + [NH]C(=O)c1cccc(C(F)(F)F)c1; 80.1
- ethynyl: C#CCNC(=O)c1cccc(C(F)(F)F)c1; C#C[CH2] + [NH]C(=O)c1cccc(C(F)(F)F)c1; 81.5
- cyano: N#CCNC(=O)c1cccc(C(F)(F)F)c1; [CH2]C#N + [NH]C(=O)c1cccc(C(F)(F)F)c1; 83.6
- methylthio: CSCNC(=O)c1cccc(C(F)(F)F)c1; [CH2]SC + [NH]C(=O)c1cccc(C(F)(F)F)c1; 88.2
- formyl: O=CCNC(=O)c1cccc(C(F)(F)F)c1; [CH2]C=O + [NH]C(=O)c1cccc(C(F)(F)F)c1; 88.7
- mercapto: O=C(NCS)c1cccc(C(F)(F)F)c1; [NH]C(=O)c1cccc(C(F)(F)F)c1 + [CH2]S; 89.5
- dimethylamino: CN(C)CNC(=O)c1cccc(C(F)(F)F)c1; [CH2]N(C)C + [NH]C(=O)c1cccc(C(F)(F)F)c1; 89.6
- acetyl: CC(=O)CNC(=O)c1cccc(C(F)(F)F)c1; [CH2]C(C)=O + [NH]C(=O)c1cccc(C(F)(F)F)c1; 90.9
- carboxy: O=C(O)CNC(=O)c1cccc(C(F)(F)F)c1; [CH2]C(=O)O + [NH]C(=O)c1cccc(C(F)(F)F)c1; 91.2
- amino: NCNC(=O)c1cccc(C(F)(F)F)c1; [CH2]N + [NH]C(=O)c1cccc(C(F)(F)F)c1; 91.5
- methoxycarbonyl: COC(=O)CNC(=O)c1cccc(C(F)(F)F)c1; [CH2]C(=O)OC + [NH]C(=O)c1cccc(C(F)(F)F)c1; 91.6
- cyclopropyl: O=C(NCC1CC1)c1cccc(C(F)(F)F)c1; [NH]C(=O)c1cccc(C(F)(F)F)c1 + [CH2]C1CC1; 92.7
- carbamoyl: NC(=O)CNC(=O)c1cccc(C(F)(F)F)c1; [CH2]C(N)=O + [NH]C(=O)c1cccc(C(F)(F)F)c1; 92.9
- chloro: O=C(NCCl)c1cccc(C(F)(F)F)c1; [NH]C(=O)c1cccc(C(F)(F)F)c1 + [CH2]Cl; 93.1
- acetamido: CC(=O)NCNC(=O)c1cccc(C(F)(F)F)c1; [CH2]NC(C)=O + [NH]C(=O)c1cccc(C(F)(F)F)c1; 93.2
- H: CNC(=O)c1cccc(C(F)(F)F)c1; [CH3] + [NH]C(=O)c1cccc(C(F)(F)F)c1; 93.9
- bromo: O=C(NCBr)c1cccc(C(F)(F)F)c1; [NH]C(=O)c1cccc(C(F)(F)F)c1 + [CH2]Br; 94.3
- methyl: CCNC(=O)c1cccc(C(F)(F)F)c1; [CH2]C + [NH]C(=O)c1cccc(C(F)(F)F)c1; 94.9
- methoxy: COCNC(=O)c1cccc(C(F)(F)F)c1; [CH2]OC + [NH]C(=O)c1cccc(C(F)(F)F)c1; 95.0
- ethyl: CCCNC(=O)c1cccc(C(F)(F)F)c1; [CH2]CC + [NH]C(=O)c1cccc(C(F)(F)F)c1; 95.3
- nitro: O=C(NC[N+](=O)[O-])c1cccc(C(F)(F)F)c1; [NH]C(=O)c1cccc(C(F)(F)F)c1 + [CH2][N+](=O)[O-]; 95.5
- trifluoromethyl: O=C(NCC(F)(F)F)c1cccc(C(F)(F)F)c1; [NH]C(=O)c1cccc(C(F)(F)F)c1 + [CH2]C(F)(F)F; 95.6
- isopropyl: CC(C)CNC(=O)c1cccc(C(F)(F)F)c1; [CH2]C(C)C + [NH]C(=O)c1cccc(C(F)(F)F)c1; 96.0
- tert-butyl: CC(C)(C)CNC(=O)c1cccc(C(F)(F)F)c1; [CH2]C(C)(C)C + [NH]C(=O)c1cccc(C(F)(F)F)c1; 96.7
- hydroxy: O=C(NCO)c1cccc(C(F)(F)F)c1; [NH]C(=O)c1cccc(C(F)(F)F)c1 + [CH2]O; 96.8
- hydroxymethyl: O=C(NCCO)c1cccc(C(F)(F)F)c1; [NH]C(=O)c1cccc(C(F)(F)F)c1 + [CH2]CO; 97.0
- aminomethyl: NCCNC(=O)c1cccc(C(F)(F)F)c1; [CH2]CN + [NH]C(=O)c1cccc(C(F)(F)F)c1; 97.7
- methylsulfonyl: CS(=O)(=O)CNC(=O)c1cccc(C(F)(F)F)c1; [CH2]S(C)(=O)=O + [NH]C(=O)c1cccc(C(F)(F)F)c1; 98.0
- acetoxy: CC(=O)OCNC(=O)c1cccc(C(F)(F)F)c1; [CH2]OC(C)=O + [NH]C(=O)c1cccc(C(F)(F)F)c1; 98.2
- fluoro: O=C(NCF)c1cccc(C(F)(F)F)c1; [NH]C(=O)c1cccc(C(F)(F)F)c1 + [CH2]F; 99.3

- trimethylsilyl: C[Si](C)(C)C(Cl)CCCl; [CH2]C(Cl)[Si](C)(C)C + [CH2]Cl; 87.7
- hydroxymethyl: OCC(Cl)CCCl; [CH2]C(Cl)CO + [CH2]Cl; 88.6
- H: ClCCCCl; [CH2]Cl + [CH2]CCl; 88.8
- hydroxy: OC(Cl)CCCl; [CH2]C(O)Cl + [CH2]Cl; 89.3
- methoxymethyl: COCC(Cl)CCCl; [CH2]C(Cl)COC + [CH2]Cl; 89.4
- cyclopropyl: ClCCC(Cl)C1CC1; [CH2]Cl + [CH2]C(Cl)C1CC1; 89.5
- 2-thienyl: ClCCC(Cl)c1cccs1; [CH2]Cl + [CH2]C(Cl)c1cccs1; 89.6